Reaction thermochemistry (computed, isolated molecules, 298.15 K, machine-learned potential, ±3 kJ/mol)

| reaction | reaction enthalpy (kJ/mol) | ΔG (kJ/mol) |
| --- | --- | --- |
| C#CC1CCN(C(=O)OC)C1 + ClCl → C#CC1(Cl)CCN(C(=O)OC)C1 + Cl | -118 | -113 |
| C#CC1CCN(C(=O)OC)C1 + C → C#C + COC(=O)N1CCC(C)C1 | 25 | 25 |
| C#CC1CCN(C(=O)OC)C1 + ClCl → C#CC1CCN(C(=O)OCCl)C1 + Cl | -122 | -119 |
| C#CC1CCN(C(=O)OC)C1 + [H][H] → C=CC1CCN(C(=O)OC)C1 | -171 | -135 |
| C=Cc1nc(C)cc(OC(C)=O)n1 + ClCl → C=Cc1nc(C)c(Cl)c(OC(C)=O)n1 + Cl | -114 | -110 |
| C=Cc1nc(C)cc(OC(C)=O)n1 + Br → CC(=O)Oc1cc(C)nc(C(C)Br)n1 | -66 | -20 |
| C=Cc1nc(C)cc(OC(C)=O)n1 + ClCl → C=Cc1nc(C)cc(OC(=O)CCl)n1 + Cl | -93 | -88 |
| C=Cc1nc(C)cc(OC(C)=O)n1 + [H][H] → CCc1nc(C)cc(OC(C)=O)n1 | -119 | -84 |
| C=CC(OC(=O)CC=O)S(C)(=O)=O + [H][H] → C=CC(OC(=O)CCO)S(C)(=O)=O | -96 | -55 |
| C=CC(OC(=O)CC=O)S(C)(=O)=O + ClCl → C=CC(Cl)(OC(=O)CC=O)S(C)(=O)=O + Cl | -93 | -88 |
| C=CC(OC(=O)CC=O)S(C)(=O)=O + Br → CS(=O)(=O)C(CCBr)OC(=O)CC=O | -79 | -30 |
| C=CC(OC(=O)CC=O)S(C)(=O)=O + CO → C=CC(OC(=O)CC(O)OC)S(C)(=O)=O | -60 | -3 |
| N#Cc1c(O)sc2cc(N)cc(NNC(F)F)c12 + O → NC(=O)c1c(O)sc2cc(N)cc(NNC(F)F)c12 | -93 | -39 |
| N#Cc1c(O)sc2cc(N)cc(NNC(F)F)c12 + ClCl → N#Cc1c(O)sc2c(Cl)c(N)cc(NNC(F)F)c12 + Cl | -119 | -115 |
| N#Cc1c(O)sc2cc(N)cc(NNC(F)F)c12 + O[N+](=O)[O-] → N#Cc1c(O)sc2c([N+](=O)[O-])c(N)cc(NNC(F)F)c12 + O | -145 | -138 |
| N#Cc1c(O)sc2cc(N)cc(NNC(F)F)c12 + C → C#N + Cc1c(O)sc2cc(N)cc(NNC(F)F)c12 | 56 | 53 |